Computed vibrations of CC(=O)NCC(=O)N(C)CNC(C)=O, C8H15N3O3 (gas phase, harmonic):

Frequencies (harmonic, cm-1): 22, 31, 48, 60, 65, 76, 84, 95, 105, 124, 180, 208, 280, 307, 337, 386, 402, 455, 474, 515, 535, 579, 604, 618, 636, 659, 708, 733, 833, 876, 883, 973, 1012, 1014, 1048, 1062, 1064, 1074, 1124, 1133, 1157, 1172, 1266, 1282, 1297, 1311, 1320, 1377, 1401, 1410, 1414, 1444, 1473, 1476, 1481, 1485, 1495, 1499, 1504, 1508, 1530, 1564, 1593, 1719, 1724, 1750, 3051, 3057, 3061, 3084, 3101, 3124, 3138, 3143, 3155, 3155, 3159, 3178, 3180, 3492, 3638
Zero-point energy: 152.7 kcal/mol
Entropy at 298.15 K (vibrations below 60 cm^-1 counted as 60): 548.6 J/(mol K)
Rotational constants (GHz): 0.866, 0.517, 0.371